**Effects of one substituent (calculated, isolated molecules, 298.15 K, ±0.02 eV)**

Bond dissociation enthalpy:

substituent: molecule, product, bond dissociation enthalpy (eV)
H: CC(=O)OC(=O)CCCl, CC([O])=O + O=[C]CCCl, 3.888
cyclopropyl: O=C(CCCl)OC(=O)CC1CC1, O=[C]CCCl + [O]C(=O)CC1CC1, 3.904
propargyl: C#CCCC(=O)OC(=O)CCCl, C#CCCC([O])=O + O=[C]CCCl, 3.919
fluoromethyl: O=C(CCF)OC(=O)CCCl, [O]C(=O)CCF + O=[C]CCCl, 3.924
chloro: O=C(CCl)OC(=O)CCCl, [O]C(=O)CCl + O=[C]CCCl, 3.952
methylsulfonyl: CS(=O)(=O)CC(=O)OC(=O)CCCl, CS(=O)(=O)CC([O])=O + O=[C]CCCl, 4.038

hydroxy: C[Si](C)(C)CC#CO, [CH2][Si](C)(C)C + [C]#CO, 5.095
4-chlorophenyl: C[Si](C)(C)CC#Cc1ccc(Cl)cc1, [CH2][Si](C)(C)C + [C]#Cc1ccc(Cl)cc1, 5.351
fluoro: C[Si](C)(C)CC#CF, [CH2][Si](C)(C)C + [C]#CF, 5.359
methoxymethyl: COCC#CC[Si](C)(C)C, [C]#CCOC + [CH2][Si](C)(C)C, 5.429
H: C#CC[Si](C)(C)C, [C]#C + [CH2][Si](C)(C)C, 5.436
formyl: C[Si](C)(C)CC#CC=O, [CH2][Si](C)(C)C + [C]#CC=O, 5.519
methylsulfonyl: C[Si](C)(C)CC#CS(C)(=O)=O, [CH2][Si](C)(C)C + [C]#CS(C)(=O)=O, 5.617

Proton affinity:

substituent: molecule, product, proton affinity (eV)
bromo: O=C(Br)C(=O)c1ccc(Cl)cc1, O=C(C(=[OH+])Br)c1ccc(Cl)cc1, 7.743
H: O=CC(=O)c1ccc(Cl)cc1, O=C(C=[OH+])c1ccc(Cl)cc1, 8.077
methyl: CC(=O)C(=O)c1ccc(Cl)cc1, CC(=[OH+])C(=O)c1ccc(Cl)cc1, 8.373
allyl: C=CCC(=O)C(=O)c1ccc(Cl)cc1, C=CCC(=[OH+])C(=O)c1ccc(Cl)cc1, 8.421
methoxymethyl: COCC(=O)C(=O)c1ccc(Cl)cc1, COCC(=[OH+])C(=O)c1ccc(Cl)cc1, 8.530
methoxy: COC(=O)C(=O)c1ccc(Cl)cc1, COC(=[OH+])C(=O)c1ccc(Cl)cc1, 8.591